## Conformers of NC(=O)C(=O)C(=O)Oc1ccccc1 (computed, isolated molecules, atoms numbered as in the SMILES, hydrogens last, from a machine-learned potential, ±0.4 kJ/mol)

| conformer | shape | ΔE (kJ/mol) |
| --- | --- | --- |
| 1 | H15-N1-C2-O3 179°; N1-C2-C4-O5 3°; C2-C4-C6-O7 89°; C4-C6-O8-C9 175°; C6-O8-C9-C10 110° | 0.00 |
| 2 | H15-N1-C2-O3 0°; N1-C2-C4-O5 2°; C2-C4-C6-O7 92°; C4-C6-O8-C9 172°; C6-O8-C9-C10 108° | 0.08 |
| 3 | H15-N1-C2-O3 1°; N1-C2-C4-O5 1°; C2-C4-C6-O7 94°; C4-C6-O8-C9 178°; C6-O8-C9-C10 83° | 0.72 |
| 4 | H15-N1-C2-O3 179°; N1-C2-C4-O5 0°; C2-C4-C6-O7 -94°; C4-C6-O8-C9 -1°; C6-O8-C9-C10 85° | 8.90 |